Effects of one substituent, computed (gas phase, 298.15 K, from a machine-learned potential, ±0.6 kcal/mol)

Addition of hydrogen cyanide to the carbonyl group with C#N:

substituent	molecule	product	reaction enthalpy (kcal/mol)
chloro	O=C(CCl)CCO	N#CC(O)(CCl)CCO	-13.0
ethynyl	C#CCC(=O)CCO	C#CCC(O)(C#N)CCO	-12.4
4-nitrophenyl	O=C(CCO)Cc1ccc([N+](=O)[O-])cc1	N#CC(O)(CCO)Cc1ccc([N+](=O)[O-])cc1	-12.3
dihydroxyboryl	O=C(CCO)CB(O)O	N#CC(O)(CCO)CB(O)O	-12.0
aminomethyl	NCCC(=O)CCO	N#CC(O)(CCN)CCO	-12.0
hydroxy	O=C(CO)CCO	N#CC(O)(CO)CCO	-11.7
carbamoyl	NC(=O)CC(=O)CCO	N#CC(O)(CCO)CC(N)=O	-11.4
methyl	CCC(=O)CCO	CCC(O)(C#N)CCO	-10.9
methylthio	CSCC(=O)CCO	CSCC(O)(C#N)CCO	-10.5
dimethylphosphoryl	CP(C)(=O)CC(=O)CCO	CP(C)(=O)CC(O)(C#N)CCO	-10.5
propargyl	C#CCCC(=O)CCO	C#CCCC(O)(C#N)CCO	-10.4
isopropyl	CC(C)CC(=O)CCO	CC(C)CC(O)(C#N)CCO	-10.2
ethyl	CCCC(=O)CCO	CCCC(O)(C#N)CCO	-10.1
dimethoxyphosphoryloxy	COP(=O)(OC)OCC(=O)CCO	COP(=O)(OC)OCC(O)(C#N)CCO	-10.1
methylsulfonyl	CS(=O)(=O)CC(=O)CCO	CS(=O)(=O)CC(O)(C#N)CCO	-10.0
trifluoromethyl	O=C(CCO)CC(F)(F)F	N#CC(O)(CCO)CC(F)(F)F	-9.9
hydroxymethyl	O=C(CCO)CCO	N#CC(O)(CCO)CCO	-9.9
methylsulfinyl	CS(=O)CC(=O)CCO	CS(=O)CC(O)(C#N)CCO	-9.5
tert-butyl	CC(C)(C)CC(=O)CCO	CC(C)(C)CC(O)(C#N)CCO	-9.4
difluoromethyl	O=C(CCO)CC(F)F	N#CC(O)(CCO)CC(F)F	-8.8

Bond dissociation enthalpy:

substituent	molecule	product	bond dissociation enthalpy (kcal/mol)
H	CNC(=O)CP(C)C	CN[C]=O + [CH2]P(C)C	83.8
allyl	C=CCCNC(=O)CP(C)C	C=CCCN[C]=O + [CH2]P(C)C	84.3
cyclobutyl	CP(C)CC(=O)NCC1CCC1	[CH2]P(C)C + O=[C]NCC1CCC1	84.4
benzyl	CP(C)CC(=O)NCCc1ccccc1	[CH2]P(C)C + O=[C]NCCc1ccccc1	84.8
chloromethyl	CP(C)CC(=O)NCCCl	[CH2]P(C)C + O=[C]NCCCl	85.4
2-hydroxyethyl	CP(C)CC(=O)NCCCO	[CH2]P(C)C + O=[C]NCCCO	85.6

substituent	molecule	product	bond dissociation enthalpy (kcal/mol)
aminomethyl	CCC#CCCN	[CH2]C + [C]#CCCN	123.6
ethyl	CCC#CCCC	[CH2]C + [C]#CCCC	123.6
H	CC#CCC	[C]#CC + [CH2]C	123.6
phenyl	CCC#CCc1ccccc1	[CH2]C + [C]#CCc1ccccc1	123.7
hydroxymethyl	CCC#CCCO	[CH2]C + [C]#CCCO	123.9
cyclopropyl	CCC#CCC1CC1	[CH2]C + [C]#CCC1CC1	123.9
methoxy	CCC#CCOC	[CH2]C + [C]#CCOC	124.0
benzyl	CCC#CCCc1ccccc1	[CH2]C + [C]#CCCc1ccccc1	124.1
methylthio	CCC#CCSC	[CH2]C + [C]#CCSC	124.2
hydroxy	CCC#CCO	[CH2]C + [C]#CCO	124.4
mercapto	CCC#CCS	[CH2]C + [C]#CCS	124.4
carbamoyl	CCC#CCC(N)=O	[CH2]C + [C]#CCC(N)=O	124.6
formyl	CCC#CCC=O	[CH2]C + [C]#CCC=O	124.8
methoxycarbonyl	CCC#CCC(=O)OC	[CH2]C + [C]#CCC(=O)OC	124.8
acetamido	CCC#CCNC(C)=O	[CH2]C + [C]#CCNC(C)=O	124.9
carboxy	CCC#CCC(=O)O	[CH2]C + [C]#CCC(=O)O	125.1
bromo	CCC#CCBr	[CH2]C + [C]#CCBr	125.5
trifluoromethyl	CCC#CCC(F)(F)F	[CH2]C + [C]#CCC(F)(F)F	125.6
cyano	CCC#CCC#N	[CH2]C + [C]#CCC#N	125.9
methylsulfonyl	CCC#CCS(C)(=O)=O	[CH2]C + [C]#CCS(C)(=O)=O	126.0